**Calculated conformers (gas phase, atoms numbered as in the SMILES, hydrogens last, from a machine-learned potential, ±0.004 eV)**

C=C/C=C/O[C@H](C=C)C=O

{"conformer": "1", "shape": "C1-C2-C3-C4 179°; C3-C4-O5-C6 0°; C4-O5-C6-C7 -173°; O5-C6-C7-C8 -5°; O5-C6-C9-O10 -157°", "relative_energy_ev": 0.000}
{"conformer": "2", "shape": "C1-C2-C3-C4 -179°; C3-C4-O5-C6 8°; C4-O5-C6-C7 -82°; O5-C6-C7-C8 -5°; O5-C6-C9-O10 -162°", "relative_energy_ev": 0.032}
{"conformer": "3", "shape": "C1-C2-C3-C4 179°; C3-C4-O5-C6 1°; C4-O5-C6-C7 -173°; O5-C6-C7-C8 135°; O5-C6-C9-O10 -151°", "relative_energy_ev": 0.042}
{"conformer": "4", "shape": "C1-C2-C3-C4 -180°; C3-C4-O5-C6 1°; C4-O5-C6-C7 -172°; O5-C6-C7-C8 -150°; O5-C6-C9-O10 -155°", "relative_energy_ev": 0.043}
{"conformer": "5", "shape": "C1-C2-C3-C4 -179°; C3-C4-O5-C6 2°; C4-O5-C6-C7 -75°; O5-C6-C7-C8 145°; O5-C6-C9-O10 -159°", "relative_energy_ev": 0.069}

C=C/C=C/O[C@H](C=C)CF

{"conformer": "1", "shape": "C1-C2-C3-C4 178°; C3-C4-O5-C6 6°; C4-O5-C6-C7 -82°; O5-C6-C7-C8 -8°; O5-C6-C9-F10 -70°", "relative_energy_ev": 0.000}
{"conformer": "2", "shape": "C1-C2-C3-C4 -179°; C3-C4-O5-C6 -1°; C4-O5-C6-C7 -75°; O5-C6-C7-C8 134°; O5-C6-C9-F10 69°", "relative_energy_ev": 0.036}
{"conformer": "3", "shape": "C1-C2-C3-C4 180°; C3-C4-O5-C6 -162°; C4-O5-C6-C7 -156°; O5-C6-C7-C8 4°; O5-C6-C9-F10 -175°", "relative_energy_ev": 0.069}
{"conformer": "4", "shape": "C1-C2-C3-C4 180°; C3-C4-O5-C6 1°; C4-O5-C6-C7 -159°; O5-C6-C7-C8 125°; O5-C6-C9-F10 67°", "relative_energy_ev": 0.070}
{"conformer": "5", "shape": "C1-C2-C3-C4 -180°; C3-C4-O5-C6 -1°; C4-O5-C6-C7 -155°; O5-C6-C7-C8 -132°; O5-C6-C9-F10 -166°", "relative_energy_ev": 0.081}